Geometry and vibrations, computed (isolated molecules, Å, at the energy minimum):

O=C[C@@H](/C=C\Cl)CCl, C5H6Cl2O

Harmonic vibrations (cm^-1): 32, 82, 104, 126, 181, 229, 303, 368, 480, 601, 643, 725, 749, 824, 862, 887, 941, 1034, 1068, 1141, 1179, 1251, 1264, 1300, 1345, 1376, 1415, 1495, 1671, 1772, 2956, 3048, 3106, 3170, 3172, 3232
Zero-point energy: 63.1 kcal/mol
Entropy at 298.15 K (vibrations below 60 cm^-1 counted as 60): 400.5 J/(mol K)
Rotational constants (GHz): 1.587, 0.901, 0.636

14
O=C[C@@H](/C=C\Cl)CCl C5H6Cl2O
H 0.403 2.023 0.878
Cl -0.685 2.014 -2.123
C -0.513 -1.338 0.952
H 1.354 -0.784 -0.908
C -0.334 0.012 0.290
Cl -1.306 -2.482 -0.163
O 0.569 0.722 2.408
C 0.565 -0.042 -0.910
C 0.258 1.005 1.277
H 1.182 0.713 -2.795
H -1.304 0.413 -0.017
H -1.135 -1.260 1.836
H 0.443 -1.769 1.234
C 0.503 0.772 -1.960

O=C[C@@H](/C=C/Cl)CF, C5H6ClFO

Harmonic vibrations (cm^-1): 48, 74, 100, 167, 178, 204, 318, 339, 433, 476, 687, 811, 842, 875, 931, 960, 1040, 1080, 1140, 1159, 1222, 1277, 1296, 1318, 1343, 1410, 1431, 1519, 1677, 1775, 2947, 3038, 3078, 3137, 3170, 3211
Zero-point energy: 63.9 kcal/mol
Entropy at 298.15 K (vibrations below 60 cm^-1 counted as 60): 397.7 J/(mol K)
Rotational constants (GHz): 2.523, 0.812, 0.643

14
O=C[C@@H](/C=C/Cl)CF C5H6ClFO
O -0.279 -1.869 1.862
H -0.302 -0.867 -1.503
C -1.414 0.398 0.786
H 1.529 -1.449 1.084
C 0.466 -1.182 1.208
H -2.083 -0.352 0.368
C 0.279 -0.110 -0.990
H -1.582 0.465 1.859
H 0.669 0.889 0.843
C 1.173 0.607 -1.662
Cl 1.467 0.386 -3.343
C 0.034 0.075 0.480
F -1.728 1.622 0.220
H 1.771 1.387 -1.213